**Binding of pairs of molecules, computed (gas phase, best geometry found, against the relaxed molecules far apart, from a machine-learned potential, ±0.1 kcal/mol)**

pair: energy gained on contact (kcal/mol) | closest contact
- F[C@@H]1C=COC1 with CCl: 3.5 | F···H 2.46 Å
- C=C=CC#CC with CN(C)C: 4.0 | H···N 2.65 Å
- C=C=CC(F)F with N#Cc1ccccc1: 4.7 | F···H 2.55 Å
- CCC(N)=O with FC(F)F: 6.3 | O···H 2.18 Å